## Calculated geometry and vibrations (isolated molecules, Å, at the energy minimum)

### C=C[C@H](Cl)C[C@@H](C=C)C(C)(C)C, C11H19Cl

31
C11H19Cl
H 1.97 0.42 -1.56
C 4.05 1.66 -0.60
C 0.72 0.73 0.18
H 4.87 2.23 -0.18
H 2.54 2.89 0.19
H -1.61 -1.43 2.72
C -0.44 -0.15 -0.32
H 1.36 0.15 0.86
H -1.43 1.46 1.82
H -2.94 0.58 1.97
C 0.00 -1.66 -2.27
H -0.97 0.42 -1.08
H -0.54 -1.01 -2.93
H -2.54 1.39 0.45
C -1.47 -0.47 0.79
H -2.17 -2.32 -0.13
C 0.12 -1.38 -0.97
H 0.44 -2.56 -2.69
C 2.78 2.02 -0.40
H -0.38 -2.14 1.69
C -0.84 -1.19 1.98
H 0.35 1.58 0.74
H 0.69 -2.06 -0.34
C 1.63 1.24 -0.93
Cl 0.69 2.32 -2.03
C -2.57 -1.36 0.20
C -2.13 0.82 1.28
H -0.09 -0.58 2.47
H 4.30 0.79 -1.19
H -3.03 -0.88 -0.67
H -3.35 -1.54 0.94

Frequencies (harmonic, cm-1): 17, 42, 70, 78, 88, 128, 205, 213, 241, 265, 271, 279, 300, 324, 334, 335, 360, 412, 437, 468, 477, 549, 645, 667, 732, 796, 854, 927, 942, 944, 949, 951, 959, 960, 994, 1014, 1022, 1029, 1038, 1078, 1109, 1141, 1171, 1211, 1244, 1260, 1272, 1281, 1295, 1319, 1322, 1348, 1357, 1387, 1404, 1405, 1432, 1463, 1463, 1478, 1487, 1492, 1493, 1513, 1516, 1525, 1688, 1692, 3026, 3028, 3029, 3034, 3041, 3092, 3098, 3101, 3105, 3109, 3111, 3116, 3118, 3131, 3142, 3147, 3163, 3231, 3242
Zero-point energy: 719.1 kJ/mol
Entropy at 298.15 K (vibrations below 60 cm^-1 counted as 60): 506.1 J/(mol K)
Rotational constants (GHz): 1.124, 0.458, 0.444

### C=CC(C=C)C[C@H](Cl)C=C, C9H13Cl

23
C9H13Cl
H 1.20 -3.08 1.69
H 1.69 -4.10 0.23
H 2.09 1.06 1.91
H 0.63 -0.78 1.40
C 2.34 1.12 0.85
H -1.33 -1.20 -0.09
H -0.48 1.73 0.03
C -1.20 0.93 0.15
C -0.62 -0.40 -0.31
H -3.28 0.54 -0.44
C 0.74 -0.74 0.32
C 1.19 -2.09 -0.17
H -3.57 2.57 -1.78
C -2.48 1.26 -0.54
H -0.51 -0.34 -1.40
H -1.84 3.10 -1.36
H 3.07 1.85 0.55
C 1.76 0.30 -0.03
H 2.03 0.39 -1.08
H 1.37 -2.19 -1.23
C 1.37 -3.15 0.62
C -2.64 2.37 -1.26
Cl -1.52 0.85 1.93

Frequencies (harmonic, cm-1): 36, 65, 73, 77, 111, 139, 242, 246, 288, 296, 328, 386, 433, 481, 517, 633, 654, 699, 745, 854, 934, 939, 942, 947, 958, 990, 1014, 1016, 1022, 1046, 1097, 1121, 1159, 1185, 1233, 1272, 1276, 1302, 1319, 1321, 1327, 1350, 1385, 1457, 1464, 1466, 1478, 1688, 1691, 1695, 3023, 3067, 3082, 3108, 3127, 3133, 3145, 3147, 3147, 3165, 3236, 3238, 3241
Zero-point energy: 509.9 kJ/mol
Entropy at 298.15 K (vibrations below 60 cm^-1 counted as 60): 454.5 J/(mol K)
Rotational constants (GHz): 1.497, 0.624, 0.614

### C=C[C@H](Cc1ccccc1)C[C@H](Cl)C=C, C14H17Cl

32
C14H17Cl
C 0.25 1.15 -0.24
C 1.35 -1.34 2.03
C -0.23 -1.99 3.73
C 0.02 -0.15 -1.02
H -0.84 1.16 2.65
H 2.19 0.61 0.51
C 1.23 0.93 0.92
H -0.57 -0.53 -4.79
C -1.12 -1.31 -2.91
H -0.30 -0.94 -0.33
H 1.35 -3.25 3.01
H -0.87 3.55 -1.02
Cl -2.61 0.38 -1.46
H 0.97 -0.47 -1.46
C -0.84 -0.75 3.63
H -0.74 0.79 -2.81
H 2.21 -1.57 1.41
H -1.43 -2.18 -2.35
C -0.87 -1.40 -4.22
H -0.95 -2.34 -4.74
C -0.36 0.19 2.73
H -0.60 -2.72 4.43
H 1.74 2.06 -1.58
H 0.53 4.10 -2.09
H -0.71 1.48 0.17
H -1.70 -0.51 4.25
C -0.99 -0.04 -2.14
C 0.87 -2.28 2.94
C 0.76 2.23 -1.15
C 0.11 3.35 -1.44
C 0.74 -0.09 1.92
H 1.40 1.88 1.42

Frequencies (harmonic, cm-1): 23, 27, 42, 64, 70, 82, 115, 141, 203, 258, 281, 288, 316, 332, 357, 409, 411, 468, 488, 537, 595, 629, 643, 688, 711, 725, 762, 829, 857, 859, 889, 929, 943, 944, 950, 970, 987, 1004, 1015, 1019, 1022, 1046, 1051, 1062, 1104, 1117, 1141, 1165, 1173, 1194, 1199, 1234, 1247, 1275, 1289, 1307, 1319, 1321, 1333, 1350, 1365, 1376, 1393, 1463, 1463, 1478, 1486, 1494, 1533, 1632, 1654, 1690, 1692, 3015, 3029, 3056, 3078, 3081, 3107, 3122, 3143, 3146, 3164, 3169, 3170, 3186, 3195, 3207, 3234, 3241
Zero-point energy: 711.0 kJ/mol
Entropy at 298.15 K (vibrations below 60 cm^-1 counted as 60): 527.6 J/(mol K)
Rotational constants (GHz): 0.721, 0.311, 0.276

### C=C[C@H](Cl)C[C@H](C=C)S(C)(=O)=O, C8H13ClO2S

25
C8H13ClO2S
C -0.13 1.14 -1.00
O 2.46 -0.37 -1.89
C -2.73 0.84 1.43
C 1.24 0.10 0.84
C 0.99 -0.37 2.06
Cl -1.46 3.48 -0.86
S 1.24 -1.08 -1.60
H -3.65 0.30 1.59
C 1.66 -2.59 -0.80
H 0.12 -0.98 2.26
H -2.15 1.13 2.30
H 2.12 0.71 0.66
H 1.65 -0.16 2.89
H 0.73 1.77 -1.24
C 0.36 -0.15 -0.34
H -0.49 -0.78 -0.06
O 0.31 -1.37 -2.65
H -2.92 0.90 -0.67
H 2.18 -3.18 -1.56
C -2.33 1.17 0.20
H 0.75 -3.10 -0.48
H -0.57 2.16 0.86
H -0.65 0.91 -1.93
C -1.06 1.91 -0.07
H 2.32 -2.39 0.04

Frequencies (harmonic, cm-1): 32, 46, 78, 82, 87, 111, 189, 206, 212, 220, 278, 304, 310, 320, 330, 407, 454, 468, 504, 561, 645, 655, 759, 793, 851, 854, 911, 949, 954, 971, 975, 981, 1018, 1028, 1058, 1101, 1124, 1177, 1181, 1232, 1240, 1262, 1302, 1319, 1324, 1351, 1352, 1374, 1377, 1459, 1462, 1463, 1464, 1498, 1687, 1691, 3063, 3064, 3070, 3102, 3123, 3143, 3145, 3163, 3166, 3168, 3183, 3240, 3241
Zero-point energy: 525.8 kJ/mol
Entropy at 298.15 K (vibrations below 60 cm^-1 counted as 60): 499.3 J/(mol K)
Rotational constants (GHz): 1.063, 0.425, 0.372

### C=C[C@H](Cl)C[C@@H](C=C)S(C)(=O)=O, C8H13ClO2S

25
C8H13ClO2S
C 2.87 -1.19 -1.63
H 2.89 -0.34 -2.31
H -4.71 0.56 1.88
H 2.02 2.06 0.36
H 2.47 1.41 2.04
C -1.61 0.90 0.37
H -1.09 -1.16 0.43
H 3.42 -0.99 -0.72
C -3.07 0.68 0.57
C 1.31 0.14 0.84
H -3.09 1.01 2.65
H 3.27 -2.08 -2.13
H -3.64 0.42 -0.32
H -1.39 -0.56 -1.20
C -3.65 0.75 1.76
O 0.49 -1.76 -2.48
H -1.13 1.18 1.30
C -0.93 -0.32 -0.24
Cl -1.39 2.33 -0.73
C 1.97 1.26 1.09
C 0.58 -0.11 -0.44
H 1.25 -0.66 1.57
O 1.20 -2.65 -0.27
S 1.20 -1.60 -1.24
H 0.75 0.70 -1.15

Frequencies (harmonic, cm-1): 36, 45, 73, 75, 89, 117, 178, 193, 210, 236, 276, 304, 314, 331, 337, 406, 456, 479, 506, 555, 640, 647, 725, 774, 824, 880, 950, 955, 957, 966, 972, 980, 1014, 1028, 1056, 1108, 1136, 1169, 1182, 1213, 1247, 1272, 1293, 1319, 1320, 1345, 1351, 1374, 1388, 1459, 1462, 1464, 1464, 1486, 1688, 1692, 3046, 3064, 3080, 3100, 3114, 3145, 3148, 3166, 3168, 3169, 3181, 3241, 3244
Zero-point energy: 525.6 kJ/mol
Entropy at 298.15 K (vibrations below 60 cm^-1 counted as 60): 500.0 J/(mol K)
Rotational constants (GHz): 1.110, 0.412, 0.386

### C=C[C@H](Cl)C[C@H](C=C)SC, C8H13ClS

23
C8H13ClS
H 3.31 -0.19 -0.53
S 1.47 1.19 0.17
H -1.50 -0.99 0.42
C 1.38 -1.88 2.25
H 3.82 1.38 0.13
H 0.29 -0.13 2.64
C -0.93 -0.10 0.15
H 1.50 -2.16 3.28
H -2.50 2.47 -2.22
H 3.32 0.08 1.23
H -4.22 1.80 -2.11
H -3.35 -0.33 -1.30
C 0.72 -0.79 1.88
C -3.16 1.65 -1.98
H 1.82 -2.54 1.51
Cl -0.70 -1.11 -2.37
H -0.64 1.10 -1.62
H 0.93 -1.11 -0.21
H -1.31 0.72 0.77
C -1.23 0.25 -1.30
C 3.14 0.54 0.26
C -2.68 0.49 -1.53
C 0.54 -0.35 0.47

Frequencies (harmonic, cm-1): 33, 59, 72, 83, 106, 124, 168, 208, 247, 277, 297, 309, 341, 382, 490, 498, 638, 641, 729, 737, 757, 932, 936, 944, 948, 967, 982, 990, 1014, 1016, 1057, 1120, 1136, 1181, 1189, 1262, 1273, 1279, 1319, 1321, 1343, 1357, 1393, 1460, 1463, 1473, 1474, 1493, 1685, 1692, 3027, 3043, 3065, 3081, 3115, 3132, 3142, 3148, 3148, 3153, 3164, 3237, 3243
Zero-point energy: 500.0 kJ/mol
Entropy at 298.15 K (vibrations below 60 cm^-1 counted as 60): 473.1 J/(mol K)
Rotational constants (GHz): 1.365, 0.526, 0.504